Enthalpies of isomers of C10H17N3O5S, computed (isolated molecules, 298.15 K, machine-learned potential, ±0.3 kcal/mol)

isomer	enthalpy above the lowest of these (kcal/mol)
CO[C@H]1O[C@H](CCCc2ccn[nH]2)[C@@H](S(N)(=O)=O)O1	0.0
CO[C@H]1O[C@@H](CCCc2ccn[nH]2)[C@H](S(N)(=O)=O)O1	5.3
CO[C@H]1O[C@H](CCCc2ccn[nH]2)[C@H](S(N)(=O)=O)O1	5.4
CO[C@@H]1O[C@H](CCCc2ccn[nH]2)[C@H](S(N)(=O)=O)O1	7.7